Computed reaction enthalpies from bond strengths (gas phase, 298.15 K, bond dissociation enthalpies in kJ/mol, from a machine-learned potential, ±2 kJ/mol):

NCC1C=CCC1 + chloromethane, CCl -> CC1=CCCC1CN + hydrogen chloride, Cl; broken C-H in NCC1C=CCC1 474.6, C-Cl in chloromethane, CCl 349.7; formed C-C in CC1=CCCC1CN 441.0, H-Cl in hydrogen chloride, Cl 431.1; ΔH 824.3 - 872.1 = -47.8 kJ/mol

O=CC1=CCCC1 + methane, C -> CC(=O)C1=CCCC1 + hydrogen, [H][H]; broken C-H in O=CC1=CCCC1 378.8, C-H in methane, C 438.0; formed C-C in CC(=O)C1=CCCC1 354.7, H-H in hydrogen, [H][H] 435.4; ΔH 816.8 - 790.1 = 26.7 kJ/mol

O=[N+]([O-])C1C=CCC1 + bromine, BrBr -> hydrogen bromide, Br + O=[N+]([O-])C1C=CC(Br)C1; broken H-C in O=[N+]([O-])C1C=CCC1 358.2, Br-Br in bromine, BrBr 192.5; formed H-Br in hydrogen bromide, Br 364.7, C-Br in O=[N+]([O-])C1C=CC(Br)C1 233.6; ΔH 550.7 - 598.3 = -47.6 kJ/mol